Bond dissociation enthalpies, computed (isolated molecules, 298.15 K, ±0.5 kcal/mol)

**C=CC1CCNC1**

bond: radicals formed | bond dissociation enthalpy (kcal/mol)
- C-H: C=C[C]1CCNC1 + [H] (hydrogen atom) | 82.0
- C-H: C=CC1[CH]NCC1 + [H] (hydrogen atom) | 90.0
- C-H: C=CC1C[CH]NC1 + [H] (hydrogen atom) | 90.3
- N-H: C=CC1CC[N]C1 + [H] (hydrogen atom) | 91.1
- C-H: C=CC1[CH]CNC1 + [H] (hydrogen atom) | 97.3
- C-C: [CH]=C (vinyl radical) + [CH]1CCNC1 | 97.9
- C-H: C=[C]C1CCNC1 + [H] (hydrogen atom) | 107.3
- C-H: [CH]=CC1CCNC1 + [H] (hydrogen atom) | 110.8

**NC(=O)c1ncon1**

- C-N: [NH2] (amino radical) + O=[C]c1ncon1 | 103.3
- C-C: N[C]=O + [c]1ncon1 | 104.9
- N-H: [NH]C(=O)c1ncon1 + [H] (hydrogen atom) | 115.9
- C-H: NC(=O)c1n[c]on1 + [H] (hydrogen atom) | 119.5

**CCc1cc2cccc(S)c2[nH]1**

- C-C: [CH3] (methyl radical) + [CH2]c1cc2cccc(S)c2[nH]1 | 74.7
- S-H: CCc1cc2cccc([S])c2[nH]1 + [H] (hydrogen atom) | 75.8
- C-H: C[CH]c1cc2cccc(S)c2[nH]1 + [H] (hydrogen atom) | 84.9
- C-S: CCc1cc2ccc[c]c2[nH]1 + [SH] (sulfanyl radical) | 90.2
- N-H: CCC1=Cc2cccc(S)c2[N]1 + [H] (hydrogen atom) | 92.1
- C-H: [CH2]Cc1cc2cccc(S)c2[nH]1 + [H] (hydrogen atom) | 101.3
- C-C: [CH2]C (ethyl radical) + Sc1cccc2c[c][nH]c12 | 110.3
- C-H: CCc1cc2c[c]cc(S)c2[nH]1 + [H] (hydrogen atom) | 113.0
- C-H: CCc1cc2[c]ccc(S)c2[nH]1 + [H] (hydrogen atom) | 113.1
- C-H: CCc1cc2cc[c]c(S)c2[nH]1 + [H] (hydrogen atom) | 113.9
- C-H: CCc1[c]c2cccc(S)c2[nH]1 + [H] (hydrogen atom) | 119.7

**O=CC(C=Cc1ccc(F)cc1)C1CCC1**

- C-C: [CH]=O (formyl radical) + Fc1ccc(C=C[CH]C2CCC2)cc1 | 64.1
- C-C: O=C[CH]C=Cc1ccc(F)cc1 + [CH]1CCC1 | 66.5
- C-H: O=C[C](C=Cc1ccc(F)cc1)C1CCC1 + [H] (hydrogen atom) | 76.5
- C-H: O=[C]C(C=Cc1ccc(F)cc1)C1CCC1 + [H] (hydrogen atom) | 89.1
- C-C: O=C[CH]C1CCC1 + [CH]=Cc1ccc(F)cc1 | 90.4
- C-H: O=CC(C=Cc1ccc(F)cc1)[C]1CCC1 + [H] (hydrogen atom) | 99.2
- C-H: O=CC(C=Cc1ccc(F)cc1)C1[CH]CC1 + [H] (hydrogen atom) | 100.4
- C-H: O=CC(C=Cc1ccc(F)cc1)C1C[CH]C1 + [H] (hydrogen atom) | 100.8
- C-H: O=CC(C=[C]c1ccc(F)cc1)C1CCC1 + [H] (hydrogen atom) | 104.1
- C-H: O=CC([C]=Cc1ccc(F)cc1)C1CCC1 + [H] (hydrogen atom) | 108.8
- C-H: O=CC(C=Cc1[c]cc(F)cc1)C1CCC1 + [H] (hydrogen atom) | 112.4
- C-H: O=CC(C=Cc1c[c]c(F)cc1)C1CCC1 + [H] (hydrogen atom) | 115.1
- C-C: [CH]=CC(C=O)C1CCC1 + Fc1cc[c]cc1 | 117.6
- C-F: O=CC(C=Cc1cc[c]cc1)C1CCC1 + [F] (fluorine atom) | 126.6

**C=CCCC(Br)c1cccs1**

- C-Br: C=CCC[CH]c1cccs1 + [Br] (bromine atom) | 56.7
- C-C: [CH2]C=C (allyl radical) + [CH2]C(Br)c1cccs1 | 74.3
- C-C: [CH2]CC=C + Br[CH]c1cccs1 | 77.3
- C-H: C=CCC[C](Br)c1cccs1 + [H] (hydrogen atom) | 84.8
- C-H: C=C[CH]CC(Br)c1cccs1 + [H] (hydrogen atom) | 86.7
- C-H: C=CC[CH]C(Br)c1cccs1 + [H] (hydrogen atom) | 97.5
- C-C: [CH]=C (vinyl radical) + [CH2]CC(Br)c1cccs1 | 101.3
- C-C: C=CCC[CH]Br + [c]1cccs1 | 107.3
- C-H: C=[C]CCC(Br)c1cccs1 + [H] (hydrogen atom) | 107.9
- C-H: [CH]=CCCC(Br)c1cccs1 + [H] (hydrogen atom) | 111.5
- C-H: C=CCCC(Br)c1c[c]cs1 + [H] (hydrogen atom) | 115.6
- C-H: C=CCCC(Br)c1[c]ccs1 + [H] (hydrogen atom) | 115.9
- C-H: C=CCCC(Br)c1cc[c]s1 + [H] (hydrogen atom) | 117.6

**CC(C)(C)c1cc[nH]c1NC(=O)Cc1csnn1**

- C-C: [CH3] (methyl radical) + C[C](C)c1cc[nH]c1NC(=O)Cc1csnn1 | 77.2
- C-N: CC(C)(C)c1cc[nH]c1[NH] + O=[C]Cc1csnn1 | 77.7
- N-H: CC(C)(C)c1cc[nH]c1[N]C(=O)Cc1csnn1 + [H] (hydrogen atom) | 81.0
- C-C: CC(C)(C)c1cc[nH]c1N[C]=O + [CH2]c1csnn1 | 81.8
- C-H: CC(C)(C)c1cc[nH]c1NC(=O)[CH]c1csnn1 + [H] (hydrogen atom) | 85.7
- N-H: CC(C)(C)C1=C(NC(=O)Cc2csnn2)[N]C=C1 + [H] (hydrogen atom) | 89.6
- C-H: [CH2]C(C)(C)c1cc[nH]c1NC(=O)Cc1csnn1 + [H] (hydrogen atom) | 100.8
- C-C: [CH2]C(=O)Nc1[nH]ccc1C(C)(C)C + [c]1csnn1 | 105.7
- C-C: C[C](C)C (tert-butyl radical) + O=C(Cc1csnn1)Nc1[c]cc[nH]1 | 106.3
- C-H: CC(C)(C)c1[c]c[nH]c1NC(=O)Cc1csnn1 + [H] (hydrogen atom) | 118.8
- C-H: CC(C)(C)c1cc[nH]c1NC(=O)Cc1[c]snn1 + [H] (hydrogen atom) | 119.6
- C-H: CC(C)(C)c1c[c][nH]c1NC(=O)Cc1csnn1 + [H] (hydrogen atom) | 119.9
- C-N: CC(C)(C)c1[c][nH]cc1 + [NH]C(=O)Cc1csnn1 | 120.3

**COC1CCN(S(C)(=O)=O)C(=O)C1**

- N-S: COC1CC[N]C(=O)C1 + C[S](=O)=O | 74.9
- C-S: COC1CCN([S](=O)=O)C(=O)C1 + [CH3] (methyl radical) | 76.0
- C-O: [CH3] (methyl radical) + CS(=O)(=O)N1CCC([O])CC1=O | 85.7
- C-O: C[O] (methoxy radical) + CS(=O)(=O)N1CC[CH]CC1=O | 85.7
- C-H: COC1C[CH]N(S(C)(=O)=O)C(=O)C1 + [H] (hydrogen atom) | 94.3
- C-H: COC1[CH]C(=O)N(S(C)(=O)=O)CC1 + [H] (hydrogen atom) | 95.2
- C-H: [CH2]OC1CCN(S(C)(=O)=O)C(=O)C1 + [H] (hydrogen atom) | 96.2
- C-H: CO[C]1CCN(S(C)(=O)=O)C(=O)C1 + [H] (hydrogen atom) | 97.1
- C-H: COC1[CH]CN(S(C)(=O)=O)C(=O)C1 + [H] (hydrogen atom) | 100.7
- C-H: [CH2]S(=O)(=O)N1CCC(OC)CC1=O + [H] (hydrogen atom) | 104.7

**CC(=O)C(O)CF**

- C-C: CC(=O)[CH]O + [CH2]F | 72.8
- C-C: C[C]=O (acetyl radical) + O[CH]CF | 80.1
- C-H: CC(=O)[C](O)CF + [H] (hydrogen atom) | 81.4
- C-C: [CH3] (methyl radical) + O=[C]C(O)CF | 87.6
- C-O: CC(=O)[CH]CF + [OH] (hydroxyl radical) | 89.9
- C-H: [CH2]C(=O)C(O)CF + [H] (hydrogen atom) | 95.9
- C-H: CC(=O)C(O)[CH]F + [H] (hydrogen atom) | 100.2
- O-H: CC(=O)C([O])CF + [H] (hydrogen atom) | 108.3
- C-F: [CH2]C(O)C(C)=O + [F] (fluorine atom) | 112.0